# Tautomeric equilibria, calculated (gas phase, 298.15 K, from a machine-learned potential, ±0.6 kcal/mol)

tautomer A: tautomer B; ΔH (A to B) (kcal/mol); ΔG (A to B) (kcal/mol)
COc1cccc(N=C(O)C=CO)c1: COc1cccc(NC(=O)CC=O)c1; -9.0; -10.1
COc1cccc(N=C(O)CC=O)c1: COc1cccc(NC(=O)CC=O)c1; -12.3; -12.5
COc1cccc(NC(=O)C=CO)c1: COc1cccc(NC(=O)CC=O)c1; 1.2; 0.3
COc1cccc(NC(O)=CC=O)c1: COc1cccc(NC(=O)CC=O)c1; -4.0; -4.9
COc1cccc(N=C(O)CF)c1: COc1cccc(NC(=O)CF)c1; -15.3; -15.1
COc1cccc(NC(O)=CF)c1: COc1cccc(NC(=O)CF)c1; -28.4; -28.3